Relaxed molecules: computed positions (Å); atoms in the order of the SMILES, hydrogens last

atom,x (Å),y (Å),z (Å)
C1,1.08,-1.92,0.84
C2,1.29,-0.61,0.81
N3,0.36,0.33,0.38
C4,-0.83,0.00,-0.38
C5,-1.23,1.39,-0.84
N6,0.00,2.21,-0.65
N7,0.82,1.57,0.04
H8,0.15,-2.37,0.52
H9,1.85,-2.58,1.21
H10,2.22,-0.16,1.14
H11,-0.57,-0.67,-1.21
H12,-1.58,-0.48,0.25
H13,-1.54,1.45,-1.88
H14,-2.01,1.83,-0.22

Bonds of each atom but hydrogen, with their lengths:
C1: C2 1.33, H8 1.08, H9 1.08
C2: C1 1.33, N3 1.39, H10 1.08
N3: C2 1.39, C4 1.45, N7 1.37
C4: N3 1.45, C5 1.52, H11 1.10, H12 1.09
C5: C4 1.52, N6 1.49, H13 1.09, H14 1.09
N6: C5 1.49, N7 1.25
N7: N3 1.37, N6 1.25

Double bonds: C1=C2, N6=N7

SMILES: C=CN1CCN=N1


atom,x (Å),y (Å),z (Å)
N1,0.06,-0.85,4.81
C2,0.49,-0.38,3.56
C3,1.34,0.73,3.47
C4,1.71,1.24,2.24
C5,1.25,0.66,1.05
C6,1.67,1.23,-0.25
C7,0.86,1.46,-1.29
O8,1.34,1.97,-2.48
C9,-0.62,1.29,-1.34
C10,-1.09,0.06,-2.10
C11,-1.99,-0.82,-1.52
C12,-2.42,-1.93,-2.24
N13,-2.02,-2.21,-3.48
C14,-1.15,-1.35,-4.03
C15,-0.66,-0.22,-3.39
C16,0.43,-0.46,1.15
C17,0.05,-0.97,2.38
H18,0.69,-0.64,5.56
H19,-0.20,-1.82,4.81
H20,1.69,1.21,4.38
H21,2.36,2.10,2.19
H22,2.71,1.51,-0.34
H23,2.29,2.03,-2.43
H24,-1.01,1.25,-0.33
H25,-1.03,2.18,-1.83
H26,-2.36,-0.66,-0.51
H27,-3.13,-2.63,-1.80
H28,-0.83,-1.59,-5.04
H29,0.04,0.43,-3.90
H30,0.11,-0.97,0.25
H31,-0.59,-1.84,2.43

Bonds of each atom but hydrogen, with their lengths:
N1: C2 1.40, H18 1.00, H19 1.00
C2: N1 1.40, C3 1.40, C17 1.39
C3: C2 1.40, C4 1.38, H20 1.09
C4: C3 1.38, C5 1.40, H21 1.08
C5: C4 1.40, C6 1.48, C16 1.39
C6: C5 1.48, C7 1.34, H22 1.08
C7: C6 1.34, O8 1.38, C9 1.49
O8: C7 1.38, H23 0.95
C9: C7 1.49, C10 1.52, H24 1.08, H25 1.10
C10: C9 1.52, C11 1.39, C15 1.39
C11: C10 1.39, C12 1.39, H26 1.09
C12: C11 1.39, N13 1.33, H27 1.09
N13: C12 1.33, C14 1.34
C14: N13 1.34, C15 1.39, H28 1.09
C15: C10 1.39, C14 1.39, H29 1.08
C16: C5 1.39, C17 1.38, H30 1.08
C17: C2 1.39, C16 1.38, H31 1.08

Double bond: C6=C7
Aromatic bonds: C2:C3, C2:C17, C3:C4, C4:C5, C5:C16, C10:C11, C10:C15, C11:C12, C12:N13, N13:C14, C14:C15, C16:C17

SMILES: Nc1ccc(/C=C(/O)Cc2ccncc2)cc1


atom,x (Å),y (Å),z (Å)
C1,1.54,-0.68,-0.69
N2,0.22,-0.67,-0.08
C3,-0.69,-1.75,-0.36
C4,-1.31,-1.63,-1.73
F5,-2.17,-2.63,-1.94
F6,-1.97,-0.48,-1.88
F7,-0.38,-1.68,-2.70
C8,-0.22,0.35,0.70
O9,-1.35,0.34,1.20
C10,0.75,1.48,0.95
C11,0.23,2.74,1.65
O12,0.95,3.70,1.72
O13,-0.99,2.71,2.16
H14,1.77,-1.70,-1.00
H15,1.58,-0.05,-1.58
H16,2.30,-0.36,0.01
H17,-0.16,-2.71,-0.32
H18,-1.49,-1.74,0.37
H19,1.20,1.81,0.01
H20,1.57,1.11,1.57
H21,-1.38,1.83,1.94

Bonds of each atom but hydrogen, with their lengths:
C1: N2 1.45, H14 1.09, H15 1.09, H16 1.08
N2: C1 1.45, C3 1.44, C8 1.36
C3: N2 1.44, C4 1.51, H17 1.10, H18 1.08
C4: C3 1.51, F5 1.34, F6 1.33, F7 1.34
F5: C4 1.34
F6: C4 1.33
F7: C4 1.34
C8: N2 1.36, O9 1.24, C10 1.51
O9: C8 1.24
C10: C8 1.51, C11 1.53, H19 1.09, H20 1.09
C11: C10 1.53, O12 1.20, O13 1.32
O12: C11 1.20
O13: C11 1.32, H21 0.99

Double bonds: C8=O9, C11=O12

SMILES: CN(CC(F)(F)F)C(=O)CC(=O)O


atom,x (Å),y (Å),z (Å)
O1,-1.94,0.84,2.03
C2,-1.21,-0.18,2.67
C3,0.10,-0.49,1.94
C4,-0.19,-1.02,0.57
C5,-0.07,-0.34,-0.59
B6,-0.59,-1.01,-1.92
O7,-1.01,-0.20,-2.93
O8,-0.65,-2.36,-2.12
C9,0.45,1.06,-0.64
C10,1.46,1.44,-1.68
C11,1.88,1.35,-0.24
H12,-2.06,0.59,1.11
H13,-1.00,0.18,3.67
H14,-1.81,-1.09,2.76
H15,0.70,0.41,1.89
H16,0.65,-1.24,2.52
H17,-0.61,-2.02,0.55
H18,-1.32,-0.71,-3.68
H19,-0.27,-2.86,-1.40
H20,-0.26,1.83,-0.38
H21,1.38,2.41,-2.13
H22,1.80,0.66,-2.35
H23,2.08,2.26,0.29
H24,2.49,0.50,0.05

Bonds of each atom but hydrogen, with their lengths:
O1: C2 1.41, H12 0.96
C2: O1 1.41, C3 1.53, H13 1.08, H14 1.09
C3: C2 1.53, C4 1.50, H15 1.08, H16 1.10
C4: C3 1.50, C5 1.35, H17 1.08
C5: C4 1.35, B6 1.58, C9 1.49
B6: C5 1.58, O7 1.36, O8 1.37
O7: B6 1.36, H18 0.96
O8: B6 1.37, H19 0.96
C9: C5 1.49, C10 1.50, C11 1.51, H20 1.08
C10: C9 1.50, C11 1.50, H21 1.07, H22 1.08
C11: C9 1.51, C10 1.50, H23 1.07, H24 1.09

Double bond: C4=C5

SMILES: OCC/C=C(/B(O)O)C1CC1


atom,x (Å),y (Å),z (Å)
O1,-0.90,2.46,1.81
C2,-1.52,1.92,0.93
O3,-2.85,2.07,0.77
C4,-0.93,1.04,-0.12
C5,-0.32,1.84,-1.31
O6,-0.74,2.61,-2.13
N7,0.92,1.33,-1.04
C8,0.51,0.55,0.14
C9,0.75,-0.90,0.07
C10,1.38,-1.77,0.91
C11,1.25,-3.07,0.31
C12,0.56,-2.88,-0.84
O13,0.24,-1.57,-1.00
H14,-3.14,2.70,1.44
H15,-1.63,0.28,-0.45
H16,1.81,1.50,-1.46
H17,0.91,0.95,1.07
H18,1.86,-1.52,1.84
H19,1.62,-4.00,0.69
H20,0.23,-3.54,-1.62

Bonds of each atom but hydrogen, with their lengths:
O1: C2 1.20
C2: O1 1.20, O3 1.35, C4 1.49
O3: C2 1.35, H14 0.96
C4: C2 1.49, C5 1.56, C8 1.54, H15 1.08
C5: C4 1.56, O6 1.20, N7 1.37
O6: C5 1.20
N7: C5 1.37, C8 1.47, H16 1.00
C8: C4 1.54, N7 1.47, C9 1.47, H17 1.09
C9: C8 1.47, C10 1.36, O13 1.36
C10: C9 1.36, C11 1.44, H18 1.08
C11: C10 1.44, C12 1.35, H19 1.07
C12: C11 1.35, O13 1.36, H20 1.07
O13: C9 1.36, C12 1.36

Double bonds: O1=C2, C5=O6
Aromatic bonds: C9:C10, C9:O13, C10:C11, C11:C12, C12:O13

SMILES: O=C(O)[C@H]1C(=O)N[C@@H]1c1ccco1


atom,x (Å),y (Å),z (Å)
C1,0.58,2.38,0.80
C2,0.08,1.09,0.24
C3,0.06,-0.09,0.84
P4,-0.61,-1.61,0.09
C5,-0.11,-2.79,1.40
C6,0.69,-1.96,-1.16
O7,-0.32,1.10,-1.11
C8,-1.19,2.04,-1.52
F9,-2.20,2.21,-0.66
F10,-1.68,1.67,-2.69
F11,-0.62,3.24,-1.67
H12,1.38,2.79,0.18
H13,0.96,2.21,1.80
H14,-0.21,3.13,0.86
H15,0.44,-0.13,1.86
H16,0.95,-2.72,1.64
H17,-0.69,-2.62,2.30
H18,-0.32,-3.81,1.05
H19,1.69,-1.96,-0.71
H20,0.49,-2.94,-1.60
H21,0.65,-1.21,-1.94

Bonds of each atom but hydrogen, with their lengths:
C1: C2 1.49, H12 1.09, H13 1.08, H14 1.09
C2: C1 1.49, C3 1.32, O7 1.41
C3: C2 1.32, P4 1.82, H15 1.09
P4: C3 1.82, C5 1.83, C6 1.84
C5: P4 1.83, H16 1.09, H17 1.08, H18 1.10
C6: P4 1.84, H19 1.10, H20 1.09, H21 1.08
O7: C2 1.41, C8 1.34
C8: O7 1.34, F9 1.34, F10 1.32, F11 1.34
F9: C8 1.34
F10: C8 1.32
F11: C8 1.34

Double bond: C2=C3

SMILES: C/C(=C/P(C)C)OC(F)(F)F